Bonds broken and formed, computed (isolated molecules, 298.15 K, bond dissociation enthalpies in kcal/mol, ±0.6 kcal/mol)

CCc1cccc(O[N+](=O)[O-])c1 + CCl → C + CCc1cc(Cl)cc(O[N+](=O)[O-])c1: ΔH -4.5 kcal/mol
  broken: H-C in CCc1cccc(O[N+](=O)[O-])c1 113.1, C-Cl in CCl 83.6
  formed: H-C in C 104.7, C-Cl in CCc1cc(Cl)cc(O[N+](=O)[O-])c1 96.5

O=CCCc1cccc(C(=O)O)c1 + OO → O=CCO + O=C(O)c1cccc(CO)c1: ΔH -48.4 kcal/mol
  broken: C-C in O=CCCc1cccc(C(=O)O)c1 71.4, O-O in OO 50.1
  formed: C-O in O=CCO 88.3, C-O in O=C(O)c1cccc(CO)c1 81.6

COC(=O)c1cc(CC2CCC3CCCC3N2)ccc1SC + [H][H] → COC(=O)c1ccccc1SC + CC1CCC2CCCC2N1: ΔH -7.5 kcal/mol
  broken: C-C in COC(=O)c1cc(CC2CCC3CCCC3N2)ccc1SC 104.3, H-H in [H][H] 104.1
  formed: C-H in COC(=O)c1ccccc1SC 113.8, C-H in CC1CCC2CCCC2N1 102.1

COC(=O)c1ncccc1[N+](=O)[O-] + C → C[N+](=O)[O-] + COC(=O)c1ccccn1: ΔH -3.1 kcal/mol
  broken: N-C in COC(=O)c1ncccc1[N+](=O)[O-] 67.5, C-H in C 104.7
  formed: N-C in C[N+](=O)[O-] 60.5, C-H in COC(=O)c1ccccn1 114.8